# Enthalpies of isomers of C15H16N4O2 (calculated, gas phase, 298.15 K, from a machine-learned potential, ±0.3 kcal/mol)

isomer	enthalpy above the lowest of these (kcal/mol)
O[C@@H](c1ccncn1)[C@]12CNCC[C@@H]1c1cccnc1O2	10.2
O[C@@H](c1ccncn1)[C@@]12CNCC[C@H]1c1cccnc1O2	9.0
O[C@@H](c1ccncn1)[C@@]12CNCC[C@@H]1c1cccnc1O2	1.0
O[C@@H](c1ccncn1)[C@]12CNCC[C@H]1c1cccnc1O2	0.0